Calculated reaction thermochemistry (gas phase, 298.15 K, from a machine-learned potential, ±3 kJ/mol)

reaction: type, heat of reaction (kJ/mol)
CN(C=O)Cc1cccs1 + ClCl → CN(C=O)C(Cl)c1cccs1 + Cl: chlorination of a saturated carbon, -123.2
CN(C=O)Cc1ccncc1 + C → CN(C)C=O + Cc1ccncc1: exchange of groups with methane, 14.8